## Bond dissociation enthalpies of OCc1nnc[nH]1, calculated (gas phase, 298.15 K, ±0.4 kcal/mol)

| bond | radicals formed | bond dissociation enthalpy (kcal/mol) |
| --- | --- | --- |
| C-H | OCc1nn[c][nH]1 + hydrogen atom, [H] | 118.5 |
| C-C | [CH2]O + [c]1nnc[nH]1 | 108.0 |
| O-H | [O]Cc1nnc[nH]1 + hydrogen atom, [H] | 105.5 |
| N-H | OCC1=NN=C[N]1 + hydrogen atom, [H] | 101.2 |
| C-H | O[CH]c1nnc[nH]1 + hydrogen atom, [H] | 85.9 |
| C-O | hydroxyl radical, [OH] + [CH2]c1nnc[nH]1 | 83.6 |